Calculated electron affinities of radicals (gas phase, 298.15 K, machine-learned potential, ±0.6 kcal/mol):

{"radical": "CC(C)(C)C=CC(=O)OCCC[O]", "anion": "CC(C)(C)C=CC(=O)OCCC[O-]", "electron_affinity_kcal_per_mol": 47.5}
{"radical": "[CH2]C(=O)OCOC(=O)C=CC1CC1", "anion": "[CH2-]C(=O)OCOC(=O)C=CC1CC1", "electron_affinity_kcal_per_mol": 48.1}
{"radical": "CC(C)(C)C=CC(=O)OC[CH]C(=O)O", "anion": "CC(C)(C)C=CC(=O)OC[CH-]C(=O)O", "electron_affinity_kcal_per_mol": 52.2}
{"radical": "CC(C)(C)COC(=O)C=Cc1ccc([NH])cc1", "anion": "CC(C)(C)COC(=O)C=Cc1ccc([NH-])cc1", "electron_affinity_kcal_per_mol": 54.7}
{"radical": "CC(C)(C)COC(=O)C=C[NH]", "anion": "CC(C)(C)COC(=O)C=C[NH-]", "electron_affinity_kcal_per_mol": 55.0}
{"radical": "[CH2]C(=O)OC=CC(=O)OCc1cccs1", "anion": "[CH2-]C(=O)OC=CC(=O)OCc1cccs1", "electron_affinity_kcal_per_mol": 60.8}
{"radical": "[CH2]C(=O)OC=CC(=O)OCc1ccc(F)cc1", "anion": "[CH2-]C(=O)OC=CC(=O)OCc1ccc(F)cc1", "electron_affinity_kcal_per_mol": 61.7}
{"radical": "CC(C)(C)C=CC(=O)OCCC([O])=O", "anion": "CC(C)(C)C=CC(=O)OCCC(=O)[O-]", "electron_affinity_kcal_per_mol": 82.2}